Geometry, computed (isolated molecules, Å, at the energy minimum)

26
C11H10NO2PS
H -1.483 2.408 -0.272
H -0.940 0.850 1.587
C -1.195 -0.923 0.394
O -2.319 1.264 -3.868
C -1.486 1.340 -0.420
C 2.597 1.490 1.660
C -1.191 0.459 0.611
S 1.996 0.227 2.653
P -0.751 -2.131 1.687
C -1.505 -1.409 -0.879
O -2.058 2.943 -2.524
H -1.529 -2.477 -1.054
H 2.925 2.415 2.101
C -1.787 -0.542 -1.926
H -2.024 -0.900 -2.916
C 2.605 1.129 0.345
C 1.746 -0.813 1.302
C 2.114 -0.191 0.141
H -0.763 -1.223 2.768
H 2.950 1.777 -0.446
H 1.301 -2.747 0.565
H 2.024 -0.663 -0.826
C -1.772 0.820 -1.672
C 1.106 -2.148 1.456
N -2.073 1.747 -2.772
H 1.511 -2.701 2.306

Structure: O=[N+]([O-])c1ccc([P@@H]Cc2cccs2)cc1